Reaction enthalpies from bond strengths, calculated (isolated molecules, 298.15 K, bond dissociation enthalpies in kJ/mol, from a machine-learned potential, ±2 kJ/mol):

CCC(=O)C(=O)SC + Cl -> CCl + CSC(=O)C(C)=O
Broken: C-C in CCC(=O)C(=O)SC 349.4, Cl-H in Cl 431.1
Formed: C-Cl in CCl 349.7, C-H in CSC(=O)C(C)=O 398.4
ΔH = 780.5 - 748.1 = 32.4 kJ/mol